# Calculated geometry and vibrations (isolated molecules, Å, at the energy minimum)

## Cc1nnc(/C=N\OC#N)c(NN)n1, C6H7N7O

Harmonic vibrations (cm^-1): 32, 55, 68, 90, 110, 137, 151, 175, 203, 221, 226, 325, 376, 453, 457, 465, 488, 505, 565, 587, 627, 662, 706, 753, 794, 805, 878, 921, 968, 1015, 1068, 1089, 1109, 1117, 1190, 1233, 1293, 1318, 1362, 1386, 1416, 1467, 1480, 1489, 1518, 1574, 1603, 1691, 1708, 2304, 3058, 3128, 3173, 3184, 3475, 3550, 3652
Zero-point energy: 391.5 kJ/mol
Entropy at 298.15 K (vibrations below 60 cm^-1 counted as 60): 490.0 J/(mol K)
Rotational constants (GHz): 1.266, 0.434, 0.361

21
Cc1nnc(/C=N\OC#N)c(NN)n1 C6H7N7O
N -1.1169 -0.7838 0.3090
N -2.0057 0.5767 -1.4302
C 4.0287 0.5734 -0.5103
O 2.7376 0.6696 -0.3870
N 5.1717 0.4097 -0.6073
H -3.8480 -1.0712 -1.5510
N 0.7785 -0.1563 1.4444
C 1.0753 2.1612 -0.5395
H -3.6722 -1.5752 0.1481
N -0.9647 1.3985 -1.3243
C -0.0832 0.0400 0.4231
N 0.6947 -1.2908 2.2689
H -2.7768 -2.4173 -1.1062
H 0.4075 -2.0760 1.6940
C 0.0193 1.1373 -0.4807
C -2.0199 -0.4942 -0.6346
N 2.3475 2.0725 -0.5149
H -0.0611 -1.1367 2.9251
C -3.1579 -1.4435 -0.8018
H 1.7037 0.2258 1.3711
H 0.7417 3.1802 -0.6959

## Cc1nnc(CCC[C@@H]2CCNS2)c2c(N)cccc12, C15H20N4S

Harmonic vibrations (cm^-1): 33, 44, 74, 87, 96, 114, 136, 157, 186, 200, 223, 258, 272, 287, 308, 328, 351, 357, 400, 431, 460, 475, 488, 502, 514, 521, 555, 569, 589, 627, 653, 670, 682, 707, 749, 772, 777, 799, 814, 817, 839, 894, 895, 913, 929, 943, 964, 988, 995, 1000, 1045, 1048, 1053, 1060, 1071, 1081, 1119, 1127, 1137, 1153, 1171, 1190, 1198, 1228, 1231, 1263, 1267, 1311, 1314, 1326, 1332, 1350, 1358, 1364, 1373, 1394, 1396, 1400, 1411, 1429, 1433, 1474, 1486, 1489, 1492, 1495, 1496, 1500, 1512, 1531, 1584, 1626, 1648, 1673, 3018, 3027, 3042, 3054, 3059, 3065, 3068, 3072, 3075, 3106, 3106, 3122, 3141, 3158, 3170, 3196, 3221, 3453, 3527, 3620
Zero-point energy: 887.5 kJ/mol
Entropy at 298.15 K (vibrations below 60 cm^-1 counted as 60): 564.6 J/(mol K)
Rotational constants (GHz): 0.626, 0.185, 0.154

40
Cc1nnc(CCC[C@@H]2CCNS2)c2c(N)cccc12 C15H20N4S
C 1.3033 -0.1647 0.2982
H 3.5949 -1.1943 4.2920
N 3.3944 -0.5898 1.2396
C -0.3615 -1.4829 -2.9720
H -2.1425 0.8343 3.2962
C 2.9339 -0.3378 2.4374
C -0.1989 0.6305 4.1883
H -3.3559 1.5108 -3.9444
H -2.3417 2.6939 -3.1004
C 1.1227 0.3137 3.9885
H -0.1996 0.6649 -0.9933
N -1.6530 0.3417 0.8118
H -2.5920 0.3637 1.1801
C 1.5704 0.0181 2.6871
N 2.5764 -0.4598 0.1630
H -1.0876 0.9816 -4.7041
C -1.0965 0.6197 3.1174
H -2.0194 -1.0997 -4.2598
C -2.5509 1.6314 -3.2191
C 0.6069 -0.0613 -1.0361
C -1.5886 -0.6495 -3.3659
H 0.9703 -2.1143 -1.4367
H 4.8777 -0.7642 3.1454
H -0.4526 1.1733 -3.0756
H -0.5600 0.8670 5.1792
C 3.9215 -0.4580 3.5576
C 0.6890 0.0506 1.5802
C -0.6938 0.3193 1.8266
H -0.5760 -2.5285 -3.2012
S -2.9651 -0.6238 -2.1350
C 0.1248 -1.4295 -1.5259
H 4.0460 0.4935 4.0751
H -1.5863 -0.3934 0.1227
H 1.8145 0.2915 4.8162
C -1.3159 0.8376 -3.6479
H -0.6548 -1.8235 -0.8684
N -3.0106 1.0828 -1.9422
H 0.4593 -1.1912 -3.6349
H -2.3592 1.3377 -1.2040
H 1.3564 0.3089 -1.7358

## Cc1nnc(CN)c(C)n1, C6H10N4

Harmonic vibrations (cm^-1): 73, 81, 97, 128, 197, 208, 261, 289, 322, 420, 436, 469, 537, 571, 633, 734, 757, 802, 868, 962, 996, 1007, 1045, 1056, 1061, 1074, 1116, 1168, 1219, 1288, 1331, 1381, 1390, 1413, 1436, 1457, 1481, 1488, 1490, 1492, 1512, 1583, 1599, 1661, 3036, 3045, 3058, 3088, 3117, 3127, 3162, 3168, 3501, 3588
Zero-point energy: 433.5 kJ/mol
Entropy at 298.15 K (vibrations below 60 cm^-1 counted as 60): 414.4 J/(mol K)
Rotational constants (GHz): 2.645, 0.983, 0.769

20
Cc1nnc(CN)c(C)n1 C6H10N4
H 0.8793 0.2910 -2.3600
C 2.2187 0.2888 0.1846
H -3.3881 -0.3150 2.3376
H 1.0298 -1.4313 -2.0376
H -3.5228 -1.5222 1.0385
C 0.3425 -0.5848 -2.0003
C 0.7616 0.0303 0.4291
H -0.5114 -0.7956 -2.6366
C -3.2170 -0.5067 1.2836
H -3.8230 0.1697 0.6831
C -1.7731 -0.3193 0.9547
H 2.1035 2.3188 0.0599
C -0.1256 -0.3579 -0.6007
H 2.7219 0.2676 1.1534
H 2.6352 -0.5068 -0.4341
N 0.3324 0.2183 1.6644
N -0.9657 0.0432 1.9423
N -1.4028 -0.5357 -0.3244
H 3.3369 1.6964 -0.7930
N 2.3676 1.5512 -0.5445

## Cc1nnc(CN[C@@]23CCC[C@@H]2CCCC[C@@H]2CCCC[C@H]23)[nH]1, C19H32N4

Harmonic vibrations (cm^-1): 34, 42, 51, 74, 103, 115, 121, 125, 141, 158, 175, 184, 209, 234, 258, 275, 292, 305, 314, 338, 346, 357, 381, 395, 417, 430, 461, 483, 489, 527, 535, 561, 622, 631, 672, 690, 692, 700, 733, 746, 759, 772, 803, 808, 818, 846, 853, 874, 896, 905, 913, 929, 940, 958, 968, 982, 993, 1014, 1021, 1029, 1039, 1042, 1050, 1055, 1070, 1072, 1080, 1084, 1092, 1097, 1111, 1124, 1131, 1147, 1150, 1174, 1184, 1191, 1197, 1204, 1232, 1235, 1251, 1261, 1273, 1282, 1287, 1300, 1307, 1311, 1326, 1336, 1337, 1346, 1357, 1360, 1363, 1369, 1377, 1378, 1383, 1389, 1393, 1400, 1405, 1407, 1412, 1422, 1430, 1461, 1484, 1486, 1488, 1490, 1490, 1492, 1494, 1495, 1498, 1500, 1504, 1509, 1512, 1514, 1522, 1572, 1609, 3000, 3011, 3013, 3014, 3015, 3025, 3027, 3030, 3037, 3041, 3046, 3047, 3051, 3053, 3055, 3056, 3061, 3066, 3066, 3070, 3073, 3077, 3080, 3086, 3090, 3092, 3109, 3112, 3124, 3159, 3552, 3658
Zero-point energy: 1314.9 kJ/mol
Entropy at 298.15 K (vibrations below 60 cm^-1 counted as 60): 619.0 J/(mol K)
Rotational constants (GHz): 0.473, 0.179, 0.146

55
Cc1nnc(CN[C@@]23CCC[C@@H]2CCCC[C@@H]2CCCC[C@H]23)[nH]1 C19H32N4
H 2.1602 -0.6135 -1.5112
H -2.4122 -0.6238 -2.2070
N -2.4913 -2.8176 -0.5049
C 3.1322 -1.1821 0.3426
C -0.0292 3.5484 0.9450
H 4.0743 -1.2353 2.2899
C 1.5904 1.0913 1.4977
H -0.3674 4.5787 0.8212
C 1.5019 3.5688 0.8283
H 1.7721 3.5520 -0.2303
H -5.0412 -4.0714 -0.6028
H -4.9800 -4.1289 -2.3700
C -3.2124 -3.4195 -1.4946
C -1.1441 1.2359 0.2366
C -1.1945 -2.8839 -0.9120
H 3.2951 0.5415 -0.8716
C 3.5743 -0.5185 1.6370
H -0.3228 3.2627 1.9602
H 0.6113 1.2007 1.9684
H 4.2985 0.2712 1.4172
H -1.3149 1.1420 1.3123
N -1.1148 -3.4935 -2.0626
C 2.3552 0.0597 2.3391
N -2.4068 -3.8409 -2.4343
C -2.3985 0.7727 -0.5212
C -4.6903 -3.5551 -1.4953
H 2.2910 2.7444 2.6501
C -0.8336 2.7129 -0.0735
C -1.9026 0.2868 -1.8940
H 0.1552 -3.0382 0.7028
H 1.3787 1.6215 -0.5531
C 2.4970 -0.1494 -0.5828
C -0.0809 0.1919 -0.2232
H -3.1405 1.5671 -0.5981
H -2.8590 -0.0504 0.0224
H -2.8193 -2.3149 0.3004
C -0.3886 0.0584 -1.7246
C -0.0630 -2.3391 -0.1078
H 0.1697 0.8372 -2.2467
H -5.1756 -2.5802 -1.5392
H 0.8147 -2.3208 -0.7551
H 3.9777 -1.6471 -0.1665
H 3.2807 2.4244 1.2418
H 1.6959 -0.7759 2.5980
H 2.4320 -1.9846 0.5840
H -0.0650 -0.8887 -2.1497
C 2.2454 2.4688 1.5924
H -2.0888 1.0334 -2.6653
N -0.4181 -1.0583 0.4979
H -0.3746 2.8082 -1.0629
H 2.6371 0.5266 3.2859
H -1.8051 3.2043 -0.1590
H -0.0224 -1.0035 1.4256
H 1.8628 4.5288 1.2024
C 1.3543 0.6951 0.0199

## Cc1nnc(CN[C@@]23CCC[C@H]2CCCC[C@@H]2CCCC[C@H]23)[nH]1, C19H32N4

Harmonic vibrations (cm^-1): 17, 36, 49, 65, 90, 102, 119, 129, 141, 168, 194, 210, 224, 233, 257, 265, 288, 308, 315, 324, 340, 362, 373, 405, 429, 438, 458, 471, 485, 517, 541, 563, 575, 605, 644, 656, 692, 700, 745, 749, 775, 805, 817, 820, 841, 867, 884, 891, 898, 901, 936, 944, 953, 962, 978, 989, 1009, 1015, 1026, 1027, 1028, 1042, 1043, 1061, 1072, 1073, 1082, 1084, 1092, 1100, 1109, 1116, 1127, 1137, 1147, 1151, 1172, 1198, 1202, 1210, 1222, 1229, 1246, 1260, 1270, 1277, 1283, 1290, 1307, 1319, 1324, 1329, 1333, 1344, 1348, 1356, 1360, 1370, 1372, 1376, 1381, 1387, 1393, 1396, 1402, 1406, 1408, 1410, 1430, 1464, 1486, 1487, 1491, 1492, 1493, 1494, 1496, 1498, 1500, 1507, 1509, 1511, 1513, 1517, 1523, 1574, 1611, 2995, 3004, 3010, 3013, 3013, 3019, 3019, 3026, 3028, 3029, 3033, 3034, 3039, 3044, 3046, 3048, 3058, 3061, 3072, 3076, 3081, 3089, 3092, 3094, 3100, 3106, 3109, 3113, 3149, 3160, 3475, 3648
Zero-point energy: 1314.3 kJ/mol
Entropy at 298.15 K (vibrations below 60 cm^-1 counted as 60): 620.7 J/(mol K)
Rotational constants (GHz): 0.315, 0.189, 0.173

55
Cc1nnc(CN[C@@]23CCC[C@H]2CCCC[C@@H]2CCCC[C@H]23)[nH]1 C19H32N4
C 1.6258 0.8307 -2.1365
N 0.4385 -4.2043 -1.4659
H 2.3939 1.0558 4.1511
H 1.6134 -1.8900 -1.8243
H -2.4851 2.1478 2.0799
C 1.2910 2.0956 -2.9170
H -0.3651 2.6195 -0.9292
H -3.6779 1.5224 0.0989
H -2.5524 -6.1641 0.1655
H 1.7516 2.1088 -3.9038
H -0.7044 2.9653 -3.2642
H 0.3825 1.8995 2.9912
H 0.4401 -0.7618 1.5311
N -0.9170 -3.2202 -0.0583
N -0.5049 -5.1295 -1.0392
H 3.0913 1.3499 -0.0467
C 0.9173 -1.7953 -0.9859
C -1.3349 0.4141 1.4468
C -2.0554 1.3626 -1.2936
H 2.6461 0.8019 -1.7700
C 2.1199 0.6527 3.1750
C 1.0069 0.9942 0.4264
C 2.5110 0.8071 0.6972
H -3.3921 -4.6091 0.2439
C 0.6328 0.8351 2.9221
C 2.9156 1.3273 2.0722
H 1.5133 -1.6462 -0.0870
C 0.1925 0.3063 1.5522
H 1.6200 2.9887 -2.3799
H 0.0517 0.3272 3.6953
H 2.7989 -0.2445 0.6136
H 2.3566 -0.4156 3.1926
H 0.8495 2.0720 0.5421
H 3.9868 1.1808 2.2186
C -1.8729 1.8368 1.2327
H -1.0424 2.5442 1.2019
C -0.2262 2.0403 -2.9419
C 0.5260 0.6615 -1.0330
H -2.3370 -5.1090 1.5684
H -1.7511 -0.0044 2.3667
C 0.1710 -3.0766 -0.8671
H -1.6724 -0.2206 0.6308
H -1.3634 -2.4808 0.4557
H 1.5239 -0.0113 -2.8250
N -0.0411 -0.6986 -1.0906
C -1.3057 -4.5197 -0.2052
H 2.7347 2.4064 2.1099
C -2.4672 -5.1309 0.4871
H -2.6079 1.7222 -2.1649
H -0.5624 1.2425 -3.6128
H -2.8780 3.0436 -0.2278
H -0.5220 -0.7985 -1.9790
C -2.6966 1.9810 -0.0469
C -0.5751 1.7053 -1.4915
H -2.1920 0.2819 -1.2820

## Cc1nnc(Cl)nc1CCO, C6H8ClN3O

Harmonic vibrations (cm^-1): 47, 89, 117, 151, 157, 216, 264, 292, 336, 415, 427, 436, 503, 532, 566, 615, 684, 756, 791, 884, 913, 986, 1016, 1050, 1073, 1082, 1106, 1157, 1219, 1247, 1262, 1336, 1359, 1405, 1413, 1431, 1435, 1452, 1482, 1493, 1510, 1565, 1580, 3030, 3032, 3045, 3073, 3110, 3110, 3160, 3794
Zero-point energy: 378.1 kJ/mol
Entropy at 298.15 K (vibrations below 60 cm^-1 counted as 60): 425.9 J/(mol K)
Rotational constants (GHz): 1.129, 0.834, 0.494

19
Cc1nnc(Cl)nc1CCO C6H8ClN3O
N 1.1244 0.6974 -0.6521
C -0.4084 1.9611 1.2704
H -1.1094 2.2984 2.0309
H -0.5433 2.5894 0.3860
H -1.1056 -2.3949 0.8260
N 1.6507 -1.0395 -2.1923
H 1.4982 1.9682 1.0910
C -0.7168 0.5132 0.9231
C -1.2080 -2.2039 -0.2421
C -0.1087 -1.3193 -0.7332
Cl 3.1360 1.0722 -2.2537
H -1.7683 0.4153 0.6397
C 0.1298 -0.0385 -0.1843
H -1.1727 -3.1465 -0.7794
C 1.8316 0.1411 -1.6377
O 0.8831 2.1228 1.8147
N 0.6458 -1.7853 -1.7171
H -2.1819 -1.7404 -0.3999
H -0.5765 -0.1108 1.8100